Vibrations (calculated, isolated molecules, harmonic)

**CO[C@@]12CSCCC[C@]1(F)CCC[C@H]2C, C12H21FOS**

Vibrational wavenumbers, cm⁻¹: 80, 88, 120, 138, 178, 183, 196, 214, 235, 241, 264, 303, 309, 321, 353, 368, 392, 406, 431, 450, 478, 517, 541, 576, 623, 660, 715, 737, 785, 808, 842, 860, 895, 902, 921, 940, 951, 981, 997, 1030, 1050, 1068, 1083, 1111, 1130, 1130, 1140, 1149, 1182, 1184, 1207, 1214, 1225, 1230, 1248, 1265, 1284, 1295, 1313, 1324, 1331, 1352, 1372, 1375, 1384, 1391, 1400, 1407, 1408, 1460, 1473, 1479, 1485, 1488, 1496, 1500, 1507, 1509, 1511, 1517, 1526, 3027, 3034, 3038, 3039, 3042, 3048, 3055, 3059, 3062, 3072, 3081, 3087, 3092, 3107, 3110, 3115, 3116, 3124, 3129, 3132, 3140
Zero-point energy: 8.675 eV
Entropy at 298.15 K (vibrations below 60 cm^-1 counted as 60): 494.8 J/(mol K)
Rotational constants (GHz): 0.712, 0.522, 0.469

**O=C[C@@H]1COC[C@H](Br)C[C@@H]1B(O)O, C7H12BBrO4**

Vibrational wavenumbers, cm⁻¹: 40, 47, 69, 105, 116, 152, 208, 238, 242, 277, 308, 354, 375, 386, 451, 486, 509, 535, 600, 668, 712, 717, 788, 806, 857, 875, 903, 929, 987, 1009, 1036, 1045, 1052, 1109, 1119, 1130, 1166, 1172, 1194, 1232, 1253, 1293, 1294, 1317, 1328, 1351, 1371, 1386, 1414, 1420, 1422, 1427, 1452, 1482, 1498, 1513, 1779, 2906, 3003, 3014, 3020, 3033, 3048, 3092, 3094, 3097, 3111, 3704, 3845
Zero-point energy: 5.454 eV
Entropy at 298.15 K (vibrations below 60 cm^-1 counted as 60): 480.3 J/(mol K)
Rotational constants (GHz): 0.998, 0.408, 0.350

**CCOc1cc(CNc2ccc3sccc3c2)cc2onnc12, C17H15N3O2S**

Vibrational wavenumbers, cm⁻¹: 16, 19, 36, 66, 71, 101, 110, 135, 153, 160, 200, 214, 239, 258, 261, 297, 317, 329, 356, 366, 420, 426, 468, 476, 488, 526, 544, 571, 585, 616, 626, 629, 648, 660, 701, 702, 714, 726, 758, 779, 797, 814, 827, 834, 848, 853, 862, 869, 901, 909, 956, 979, 985, 1009, 1022, 1067, 1069, 1111, 1122, 1143, 1169, 1182, 1184, 1188, 1196, 1230, 1253, 1269, 1278, 1286, 1312, 1335, 1357, 1375, 1378, 1402, 1417, 1437, 1447, 1460, 1476, 1481, 1494, 1510, 1514, 1522, 1526, 1540, 1548, 1608, 1655, 1660, 1661, 2988, 3025, 3045, 3056, 3071, 3138, 3145, 3172, 3199, 3200, 3213, 3218, 3218, 3248, 3572
Zero-point energy: 7.972 eV
Entropy at 298.15 K (vibrations below 60 cm^-1 counted as 60): 602.6 J/(mol K)
Rotational constants (GHz): 0.531, 0.083, 0.076

**C[Si](C)(C)c1nnc(C(=O)C(F)(F)F)o1, C7H9F3N2O2Si**

Vibrational wavenumbers, cm⁻¹: 13, 32, 52, 63, 84, 119, 138, 143, 158, 164, 168, 197, 198, 234, 240, 299, 318, 340, 386, 439, 518, 526, 623, 642, 665, 688, 692, 717, 722, 754, 781, 782, 797, 872, 876, 878, 944, 971, 1005, 1052, 1164, 1219, 1251, 1295, 1297, 1304, 1305, 1425, 1454, 1457, 1460, 1466, 1469, 1477, 1496, 1560, 1791, 3033, 3033, 3037, 3116, 3118, 3121, 3122, 3123, 3130
Zero-point energy: 4.402 eV
Entropy at 298.15 K (vibrations below 60 cm^-1 counted as 60): 553.4 J/(mol K)
Rotational constants (GHz): 1.353, 0.238, 0.225

**CO[C@@H](C=O)N(c1nnon1)[C@@]1(C)CNC[C@@H](C)C1, C11H19N5O3**

Vibrational wavenumbers, cm⁻¹: 19, 47, 72, 88, 92, 112, 135, 141, 143, 172, 184, 214, 224, 231, 237, 268, 291, 308, 322, 336, 373, 404, 424, 440, 467, 473, 485, 531, 602, 630, 640, 712, 755, 758, 804, 813, 881, 885, 908, 917, 925, 944, 966, 990, 999, 1016, 1027, 1051, 1053, 1083, 1091, 1105, 1144, 1153, 1166, 1178, 1185, 1199, 1213, 1228, 1234, 1293, 1322, 1326, 1332, 1339, 1357, 1362, 1389, 1395, 1397, 1408, 1415, 1420, 1432, 1479, 1483, 1487, 1496, 1496, 1498, 1501, 1505, 1506, 1510, 1517, 1522, 1620, 1792, 2966, 3006, 3020, 3027, 3030, 3044, 3048, 3049, 3051, 3081, 3086, 3101, 3109, 3110, 3128, 3132, 3154, 3155, 3536
Zero-point energy: 8.612 eV
Entropy at 298.15 K (vibrations below 60 cm^-1 counted as 60): 579.9 J/(mol K)
Rotational constants (GHz): 0.566, 0.304, 0.254